Calculated conformers of COCC(CC=O)COC (gas phase, atoms numbered as in the SMILES, hydrogens last, ±0.4 kJ/mol)

conformer: shape | energy above the lowest (kJ/mol)
1: C1-O2-C3-C4 -178°; O2-C3-C4-C5 61°; C3-C4-C5-C6 71°; C4-C5-C6-O7 3°; C3-C4-C8-O9 -174° | 0.0
2: C1-O2-C3-C4 -177°; O2-C3-C4-C5 -176°; C3-C4-C5-C6 166°; C4-C5-C6-O7 -5°; C3-C4-C8-O9 65° | 1.6
3: C1-O2-C3-C4 179°; O2-C3-C4-C5 -176°; C3-C4-C5-C6 74°; C4-C5-C6-O7 3°; C3-C4-C8-O9 67° | 2.4
4: C1-O2-C3-C4 176°; O2-C3-C4-C5 -179°; C3-C4-C5-C6 72°; C4-C5-C6-O7 3°; C3-C4-C8-O9 -180° | 4.0
5: C1-O2-C3-C4 -77°; O2-C3-C4-C5 -59°; C3-C4-C5-C6 163°; C4-C5-C6-O7 -3°; C3-C4-C8-O9 62° | 4.1